# Computed conformers (gas phase, atoms numbered as in the SMILES, hydrogens last, from a machine-learned potential, ±0.4 kJ/mol)

## CNc1cc(NS(=O)(=O)c2nccnc2C)ccc1C(=O)OC

conformer: shape | energy above the lowest (kJ/mol)
1: C1-N2-C3-C4 1°; C4-C5-N6-S7 27°; C5-N6-S7-O8 -65°; N6-S7-C10-N11 -120°; C18-C19-C20-O21 179°; hydrogen bond N2-H···O21 1.89 Å | 0.0
2: C1-N2-C3-C4 -1°; C4-C5-N6-S7 -149°; C5-N6-S7-O8 163°; N6-S7-C10-N11 -121°; C18-C19-C20-O21 -180°; hydrogen bond N2-H···O21 1.88 Å | 5.4
3: C1-N2-C3-C4 -5°; C4-C5-N6-S7 124°; C5-N6-S7-O8 55°; N6-S7-C10-N11 -36°; C18-C19-C20-O21 -2° | 10.9

## CNc1cc(O)[nH]c1Cl

1: C1-N2-C3-C4 38°; C4-C5-O6-H15 2° | 0.0
2: C1-N2-C3-C4 -140°; C4-C5-O6-H15 -1° | 6.8

## CNc1cc(O)c(/C(=C\n2cncn2)OCCO)cn1

1: C1-N2-C3-C4 13°; C4-C5-O6-H26 167°; C5-C7-C8-C9 -138°; C8-C9-N10-C11 61°; C7-C8-O15-C16 -164°; hydrogen bond O6-H···O18 2.23 Å | 0.0
2: C1-N2-C3-C4 -170°; C4-C5-O6-H26 161°; C5-C7-C8-C9 -60°; C8-C9-N10-C11 -37°; C7-C8-O15-C16 -56°; hydrogen bond O6-H···O18 1.99 Å | 10.3
3: C1-N2-C3-C4 169°; C4-C5-O6-H26 -175°; C5-C7-C8-C9 -51°; C8-C9-N10-C11 -55°; C7-C8-O15-C16 174° | 13.0
4: C1-N2-C3-C4 -170°; C4-C5-O6-H26 -137°; C5-C7-C8-C9 -69°; C8-C9-N10-C11 -116°; C7-C8-O15-C16 -46°; hydrogen bond O6-H···N14 1.79 Å | 14.2
5: C1-N2-C3-C4 -10°; C4-C5-O6-H26 178°; C5-C7-C8-C9 91°; C8-C9-N10-C11 -9°; C7-C8-O15-C16 -176° | 15.7

## CNc1cc(O)c(OCSCC(=O)OC)o1

1: C1-N2-C3-C4 -13°; C4-C5-O6-H22 167°; C5-C7-O8-C9 97°; C7-O8-C9-S10 -72°; O8-C9-S10-C11 -80° | 0.0
2: C1-N2-C3-C4 133°; C4-C5-O6-H22 177°; C5-C7-O8-C9 110°; C7-O8-C9-S10 -73°; O8-C9-S10-C11 -75°; hydrogen bond O6-H···O13 1.87 Å | 0.3
3: C1-N2-C3-C4 13°; C4-C5-O6-H22 -169°; C5-C7-O8-C9 103°; C7-O8-C9-S10 -159°; O8-C9-S10-C11 66°; hydrogen bond O6-H···O13 1.83 Å | 0.7
4: C1-N2-C3-C4 137°; C4-C5-O6-H22 -167°; C5-C7-O8-C9 -95°; C7-O8-C9-S10 74°; O8-C9-S10-C11 78° | 5.6
5: C1-N2-C3-C4 -130°; C4-C5-O6-H22 173°; C5-C7-O8-C9 -112°; C7-O8-C9-S10 -121°; O8-C9-S10-C11 65° | 16.9

## CNc1cc(O)cnc1C=O

1: C1-N2-C3-C4 0°; C4-C5-O6-H17 -180°; N8-C9-C10-O11 -180°; hydrogen bond N2-H···O11 1.91 Å | 0.0
2: C1-N2-C3-C4 0°; C4-C5-O6-H17 1°; N8-C9-C10-O11 180°; hydrogen bond N2-H···O11 1.90 Å | 2.5

## CNc1cc(OC)c(S(=O)(=O)[C@H]2CC[C@H]2Cl)cc1F

1: C1-N2-C3-C4 -13°; C4-C5-O6-C7 6°; C5-C8-S9-O10 -178°; C8-S9-C12-C13 -171° | 0.0
2: C1-N2-C3-C4 12°; C4-C5-O6-C7 79°; C5-C8-S9-O10 50°; C8-S9-C12-C13 -172° | 0.2
3: C1-N2-C3-C4 -13°; C4-C5-O6-C7 79°; C5-C8-S9-O10 -176°; C8-S9-C12-C13 -155° | 8.5
4: C1-N2-C3-C4 13°; C4-C5-O6-C7 -79°; C5-C8-S9-O10 -42°; C8-S9-C12-C13 -38° | 12.5